# Bonds broken and formed, calculated (isolated molecules, 298.15 K, bond dissociation enthalpies in kJ/mol, ±1.9 kJ/mol)

CC(=O)NCC(F)F + ClCl -> CC(=O)NCC(F)(F)Cl + Cl
Broken: C-H in CC(=O)NCC(F)F 432, Cl-Cl in ClCl 242
Formed: C-Cl in CC(=O)NCC(F)(F)Cl 364, H-Cl in Cl 431
ΔH = 674 - 795 = -121 kJ/mol

CCN=CCN + [H][H] -> C + CN=CCN
Broken: C-C in CCN=CCN 331, H-H in [H][H] 435
Formed: C-H in C 438, C-H in CN=CCN 375
ΔH = 766 - 813 = -47 kJ/mol